Computed reaction enthalpies from bond strengths (isolated molecules, 298.15 K, bond dissociation enthalpies in kJ/mol, ±1.9 kJ/mol)

C=COCC(=C)Cl + Cl -> C=CCl + C=C(Cl)CO
Broken: C-O in C=COCC(=C)Cl 420, Cl-H in Cl 431
Formed: C-Cl in C=CCl 396, O-H in C=C(Cl)CO 441
ΔH = 851 - 837 = 14 kJ/mol

C=COCC(=C)F + O -> C=COCO + C=CF
Broken: C-C in C=COCC(=C)F 427, O-H in O 496
Formed: C-O in C=COCO 410, C-H in C=CF 470
ΔH = 923 - 880 = 43 kJ/mol

C=COCC(=C)OC(C)=O + CCl -> COC(C)=O + C=COCC(=C)Cl
Broken: O-C in C=COCC(=C)OC(C)=O 412, C-Cl in CCl 350
Formed: O-C in COC(C)=O 365, C-Cl in C=COCC(=C)Cl 397
ΔH = 762 - 762 = 0 kJ/mol